# Calculated effects of one substituent (isolated molecules, 298.15 K, ±0.02 eV)

## Bond dissociation enthalpy

| substituent | molecule | product | bond dissociation enthalpy (eV) |
| --- | --- | --- | --- |
| hydroxy | CC(CO)CCc1ccccc1 | C[C](CO)CCc1ccccc1 + [H] | 4.146 |
| acetoxy | CC(=O)OCC(C)CCc1ccccc1 | C[C](CCc1ccccc1)COC(C)=O + [H] | 4.195 |
| cyano | CC(CC#N)CCc1ccccc1 | C[C](CC#N)CCc1ccccc1 + [H] | 4.197 |
| carbamoyl | CC(CCc1ccccc1)CC(N)=O | C[C](CCc1ccccc1)CC(N)=O + [H] | 4.146 |
| nitro | CC(CCc1ccccc1)C[N+](=O)[O-] | C[C](CCc1ccccc1)C[N+](=O)[O-] + [H] | 4.154 |
| phenyl | CC(CCc1ccccc1)Cc1ccccc1 | C[C](CCc1ccccc1)Cc1ccccc1 + [H] | 4.198 |
| ethyl | CCCC(C)CCc1ccccc1 | CCC[C](C)CCc1ccccc1 + [H] | 4.174 |
| amino | CC(CN)CCc1ccccc1 | C[C](CN)CCc1ccccc1 + [H] | 4.173 |

| substituent | molecule | product | bond dissociation enthalpy (eV) |
| --- | --- | --- | --- |
| aminomethyl | NCCCCN | NC[CH]CCN + [H] | 4.272 |
| 2-hydroxyethyl | NCCCCCO | NCC[CH]CCO + [H] | 4.147 |
| amino | NCCCN | N[CH]CCN + [H] | 4.002 |
| phenyl | NCCCc1ccccc1 | NCC[CH]c1ccccc1 + [H] | 3.830 |
| phosphonooxy | NCCCOP(=O)(O)O | NCC[CH]OP(=O)(O)O + [H] | 4.218 |
| carbamoyl | NCCCC(N)=O | NCC[CH]C(N)=O + [H] | 4.144 |
| silyl | NCCC[SiH3] | NCC[CH][SiH3] + [H] | 4.168 |
| ethyl | CCCCCN | CC[CH]CCN + [H] | 4.274 |

## Proton affinity

| substituent | molecule | product | proton affinity (eV) |
| --- | --- | --- | --- |
| aminomethyl | CC(C)(C)C(CN)NC(=O)c1ccccc1 | CC(C)(C)C(CN)NC(=[OH+])c1ccccc1 | 9.822 |
| methylthio | CSC(NC(=O)c1ccccc1)C(C)(C)C | CSC(NC(=[OH+])c1ccccc1)C(C)(C)C | 9.508 |
| amino | CC(C)(C)C(N)NC(=O)c1ccccc1 | CC(C)(C)C(N)NC(=[OH+])c1ccccc1 | 9.941 |
| isopropyl | CC(C)C(NC(=O)c1ccccc1)C(C)(C)C | CC(C)C(NC(=[OH+])c1ccccc1)C(C)(C)C | 9.663 |
| cyclopropyl | CC(C)(C)C(NC(=O)c1ccccc1)C1CC1 | CC(C)(C)C(NC(=[OH+])c1ccccc1)C1CC1 | 9.660 |
| ethyl | CCC(NC(=O)c1ccccc1)C(C)(C)C | CCC(NC(=[OH+])c1ccccc1)C(C)(C)C | 9.652 |
| formyl | CC(C)(C)C(C=O)NC(=O)c1ccccc1 | CC(C)(C)C(C=O)NC(=[OH+])c1ccccc1 | 9.461 |
| vinyl | C=CC(NC(=O)c1ccccc1)C(C)(C)C | C=CC(NC(=[OH+])c1ccccc1)C(C)(C)C | 9.658 |